Proton affinities (computed, gas phase, 298.15 K, from a machine-learned potential, ±0.6 kcal/mol)

CC(=O)Nc1ccnc(C(C)C)c1:

ion formed: atom; proton affinity (kcal/mol)
CC(=O)Nc1cc[nH+]c(C(C)C)c1: N; 235.1
CC(=[OH+])Nc1ccnc(C(C)C)c1: O; 207.1

CC(=O)c1c[nH]c2cc(CO)ccc12:

CC(=[OH+])c1c[nH]c2cc(CO)ccc12: O; 221.8
CC(=O)c1c[nH]c2cc(C[OH2+])ccc12: O; 196.4